Computed conformers (gas phase, atoms numbered as in the SMILES, hydrogens last, ±0.1 kcal/mol)

**N[C@@H]1CNC[C@@H]1OC(=O)[C@@]1(N)C[C@@H]1Cl**

{"conformer": "1", "shape": "H15-N1-C2-C3 -180°; C5-C6-O7-C8 161°; C6-O7-C8-O9 -4°; O7-C8-C10-N11 12°; C8-C10-N11-H24 -53°", "relative_energy_kcal_per_mol": 0.00}
{"conformer": "2", "shape": "H15-N1-C2-C3 56°; C5-C6-O7-C8 74°; C6-O7-C8-O9 -2°; O7-C8-C10-N11 4°; C8-C10-N11-H24 179°", "relative_energy_kcal_per_mol": 0.48}
{"conformer": "3", "shape": "H15-N1-C2-C3 162°; C5-C6-O7-C8 69°; C6-O7-C8-O9 0°; O7-C8-C10-N11 9°; C8-C10-N11-H24 -63°", "relative_energy_kcal_per_mol": 0.54}
{"conformer": "4", "shape": "H15-N1-C2-C3 -66°; C5-C6-O7-C8 170°; C6-O7-C8-O9 -7°; O7-C8-C10-N11 19°; C8-C10-N11-H24 -56°", "relative_energy_kcal_per_mol": 1.42}
{"conformer": "5", "shape": "H15-N1-C2-C3 166°; C5-C6-O7-C8 76°; C6-O7-C8-O9 1°; O7-C8-C10-N11 -171°; C8-C10-N11-H24 -23°", "relative_energy_kcal_per_mol": 2.08}

**N[C@@H]1CNC[C@@H]1OC(=O)[C@]1(N)C[C@@H]1Cl**

{"conformer": "1", "shape": "H15-N1-C2-C3 178°; C5-C6-O7-C8 154°; C6-O7-C8-O9 -1°; O7-C8-C10-N11 165°; C8-C10-N11-H24 -70°", "relative_energy_kcal_per_mol": 0.00}
{"conformer": "2", "shape": "H15-N1-C2-C3 170°; C5-C6-O7-C8 84°; C6-O7-C8-O9 -6°; O7-C8-C10-N11 166°; C8-C10-N11-H24 -70°", "relative_energy_kcal_per_mol": 0.65}
{"conformer": "3", "shape": "H15-N1-C2-C3 165°; C5-C6-O7-C8 143°; C6-O7-C8-O9 1°; O7-C8-C10-N11 152°; C8-C10-N11-H24 45°", "relative_energy_kcal_per_mol": 0.77}
{"conformer": "4", "shape": "H15-N1-C2-C3 175°; C5-C6-O7-C8 160°; C6-O7-C8-O9 -8°; O7-C8-C10-N11 -35°; C8-C10-N11-H24 -64°", "relative_energy_kcal_per_mol": 1.05}
{"conformer": "5", "shape": "H15-N1-C2-C3 176°; C5-C6-O7-C8 160°; C6-O7-C8-O9 -7°; O7-C8-C10-N11 -33°; C8-C10-N11-H24 -63°", "relative_energy_kcal_per_mol": 1.05}

**CC/C=C/Cc1ccccc1**

{"conformer": "1", "shape": "C1-C2-C3-C4 119°; C3-C4-C5-C6 119°; C4-C5-C6-C7 -55°", "relative_energy_kcal_per_mol": 0.00}
{"conformer": "2", "shape": "C1-C2-C3-C4 -116°; C3-C4-C5-C6 -117°; C4-C5-C6-C7 58°", "relative_energy_kcal_per_mol": 0.00}
{"conformer": "3", "shape": "C1-C2-C3-C4 -118°; C3-C4-C5-C6 1°; C4-C5-C6-C7 89°", "relative_energy_kcal_per_mol": 0.04}
{"conformer": "4", "shape": "C1-C2-C3-C4 -118°; C3-C4-C5-C6 121°; C4-C5-C6-C7 100°", "relative_energy_kcal_per_mol": 0.22}
{"conformer": "5", "shape": "C1-C2-C3-C4 0°; C3-C4-C5-C6 0°; C4-C5-C6-C7 90°", "relative_energy_kcal_per_mol": 0.28}